## Calculated enthalpies of isomers (isolated molecules, 298.15 K)

### C13H18O2 (±1 kJ/mol)

isomer,enthalpy above the lowest of these (kJ/mol)
O[C@@H](CCc1ccccc1)[C@@H](O)C1CC1,2.2
O[C@H](C1CC1)[C@@H](O)CCc1ccccc1,0.0

### C9H9ClO (±2 kJ/mol)

isomer,enthalpy above the lowest of these (kJ/mol)
CCC(=O)c1cccc(Cl)c1,0.0
O=C[C@@H](Cl)Cc1ccccc1,37.3
O=CCCc1ccc(Cl)cc1,30.3

### C9H13NO3 (±1 kJ/mol)

isomer,enthalpy above the lowest of these (kJ/mol)
C=C[C@@H](OC/C=C/[N+](=O)[O-])C(=C)C,0.0
C=C[C@@H](OC/C=C\[N+](=O)[O-])C(=C)C,7.6

### C2H5PS (±0.6 kJ/mol)

isomer,enthalpy above the lowest of these (kJ/mol)
P/C=C/S,2.1
P/C=C\S,0.0

### C3H2N4O3S (±0.9 kJ/mol)

isomer,enthalpy above the lowest of these (kJ/mol)
O=C(O)O/N=C/c1nnsn1,0.0
O=C(O)O/N=C\c1nnsn1,9.3

### C11H20N4O3S (±1.2 kJ/mol)

isomer,enthalpy above the lowest of these (kJ/mol)
CO[C@@H]1C[C@@H](C#N)[C@@H](S(=O)(=O)N[C@@H]2CCCNC2)N1,14.5
CO[C@@H]1C[C@@H](C#N)[C@H](S(=O)(=O)N[C@@H]2CCCNC2)N1,3.8
CO[C@@H]1C[C@@H](C#N)[C@@H](S(=O)(=O)N[C@H]2CCCNC2)N1,0.0
CO[C@@H]1C[C@@H](C#N)[C@H](S(=O)(=O)N[C@H]2CCCNC2)N1,3.8